# Computed deprotonation enthalpies (isolated molecules, 298.15 K, ±1.8 kJ/mol)

## COCCOCS

ion formed: atom, deprotonation enthalpy (kJ/mol)
- COCCOC[S-]: S, 1451

## COCN

- COC[NH-]: N, 1620

## COCNC(C)=O

- COC[N-]C(C)=O: N, 1494
- [CH2-]C(=O)NCOC: C, 1555

## COCOC(C)=O

- [CH2-]C(=O)OCOC: C, 1531

## COCOCB(O)O

- COCOCB([O-])O: O, 1506